**Vibrations of C=C(/C=C\C=O)CF, C6H7FO (computed, gas phase, harmonic)**

Frequencies (harmonic, cm-1): 45, 90, 107, 184, 226, 321, 356, 388, 483, 586, 664, 766, 805, 859, 955, 986, 1008, 1023, 1029, 1064, 1109, 1225, 1263, 1302, 1388, 1403, 1450, 1464, 1513, 1662, 1683, 1738, 2982, 3053, 3121, 3144, 3151, 3190, 3245
Zero-point energy: 305 kJ/mol
Entropy at 298.15 K (vibrations below 60 cm^-1 counted as 60): 380.4 J/(mol K)
Rotational constants (GHz): 3.846, 1.067, 0.983